Calculated forces (±9 meV/Å), one bond to hydrogen stretched or pressed. Atoms in the order of the SMILES, hydrogens last

molecule,bond,relaxed length (Å),length (Å),"force on H, away from its neighbour (meV/Å)",energy above the relaxed shape (meV)
COP(=O)(OC)O[C@@H]1C[C@@H](CN)CO1,N12–H27,1.011,1.213,-4701,587
C=C(/C=C\CC#N)CC,C1–H10,1.081,1.298,-4190,555
C#C/C=C\[C@@H]1C[C@H]1N,C6–H14,1.080,0.994,3898,155